Reaction thermochemistry, computed (gas phase, 298.15 K, machine-learned potential, ±0.7 kcal/mol):

| reaction | type | heat of reaction (kcal/mol) | ΔG (kcal/mol) | log10 K |
| --- | --- | --- | --- | --- |
| N#CC1CCC1N + chlorine (ClCl) → N#CC1(Cl)CCC1N + hydrogen chloride (Cl) | chlorination of a saturated carbon | -27.4 | -26.8 | 19.6 |
| N#CC1CCC1N + chlorine (ClCl) → N#CC1CC(Cl)C1N + hydrogen chloride (Cl) | chlorination of a saturated carbon | -30.1 | -29.6 | 21.7 |
| N#CC1CCC1N + methane (C) → hydrogen cyanide (C#N) + CC1CCC1N | exchange of groups with methane | 10.5 | 10.0 | -7.3 |
| N#CC1CCC1N + water (O) → NC(=O)C1CCC1N | addition of water to the C≡N bond | -18.3 | -7.1 | 5.2 |
| N#CC1CCC1N + hydrogen ([H][H]) → N#CCCCCN | opening of the four-membered ring with hydrogen | -29.8 | -22.6 | 16.5 |
| N#CC1CCC1N + hydrogen ([H][H]) → CCC(C#N)CN | opening of the four-membered ring with hydrogen | -31.1 | -24.1 | 17.7 |
| NCc1ccc2cc(C(N)=O)oc2c1 + chlorine (ClCl) → NC(=O)c1cc2ccc(C(N)Cl)cc2o1 + hydrogen chloride (Cl) | chlorination of a saturated carbon | -34.0 | -32.9 | 24.1 |
| NCc1ccc2cc(C(N)=O)oc2c1 + nitric acid (O[N+](=O)[O-]) → NCc1ccc2cc(C(N)=O)oc2c1[N+](=O)[O-] + water (O) | nitration of the aromatic ring with nitric acid | -25.1 | -22.9 | 16.8 |
| NCc1ccc2cc(C(N)=O)oc2c1 + methane (C) → Cc1cc2ccc(CN)cc2o1 + formamide (NC=O) | exchange of groups with methane | 7.1 | 4.7 | -3.4 |
| NCc1ccc2cc(C(N)=O)oc2c1 + chlorine (ClCl) → NCc1cc(Cl)c2cc(C(N)=O)oc2c1 + hydrogen chloride (Cl) | chlorination of the aromatic ring | -29.3 | -28.7 | 21.1 |
| NCc1ccc2cc(C(N)=O)oc2c1 + water (O) → ammonia (N) + NCc1ccc2cc(C(=O)O)oc2c1 | hydrolysis of the C(=O)-N bond | 3.7 | 4.2 | -3.1 |
| NCc1ccc2cc(C(N)=O)oc2c1 + methane (C) → methylamine (CN) + Cc1ccc2cc(C(N)=O)oc2c1 | exchange of groups with methane | 4.0 | 1.6 | -1.2 |
| NCc1ccc2cc(C(N)=O)oc2c1 + nitric acid (O[N+](=O)[O-]) → NCc1cc2oc(C(N)=O)cc2cc1[N+](=O)[O-] + water (O) | nitration of the aromatic ring with nitric acid | -27.8 | -25.8 | 18.9 |
| NCc1ccc2cc(C(N)=O)oc2c1 + chlorine (ClCl) → NCc1ccc2cc(C(N)=O)oc2c1Cl + hydrogen chloride (Cl) | chlorination of the aromatic ring | -28.4 | -27.5 | 20.2 |
| C=C(C)C=CC(=C)CC(=O)O + water (O) → C=C(CC(=O)O)CC(O)C(=C)C | addition of water to the C=C bond | -2.2 | 10.2 | -7.5 |
| C=C(C)C=CC(=C)CC(=O)O + 1,3-butadiene (C=CC=C) → C=C(C)C1CC=CCC1C(=C)CC(=O)O | Diels-Alder reaction with 1,3-butadiene | -30.5 | -15.7 | 11.5 |
| C=C(C)C=CC(=C)CC(=O)O + hydrogen ([H][H]) → C=C(C=CC(C)C)CC(=O)O | hydrogenation of the C=C bond | -24.4 | -16.0 | 11.7 |
| C=C(C)C=CC(=C)CC(=O)O + methane (C) → C=C(C)C=CC + C=CCC(=O)O | exchange of groups with methane | 9.1 | 6.0 | -4.4 |
| C=C(C)C=CC(=C)CC(=O)O + methylamine (CN) → C=C(C)C=CC(=C)CC(=O)NC + water (O) | condensation of the acid with methylamine | -6.0 | -5.7 | 4.2 |
| C=C(C)C=CC(=C)CC(=O)O + hydrogen bromide (Br) → C=C(C=CC(C)CBr)CC(=O)O | addition of hydrogen bromide to the C=C bond | -11.1 | -0.5 | 0.4 |
| C=C(C)C=CC(=C)CC(=O)O + hydrogen ([H][H]) → C=C(C)CCC(=C)CC(=O)O | hydrogenation of the C=C bond | -20.4 | -12.1 | 8.9 |
| C=C(C)C=CC(=C)CC(=O)O + bromine (BrBr) → C=C(C)C=CC(Br)(CBr)CC(=O)O | addition of bromine to the C=C bond | -24.0 | -12.2 | 9.0 |
| CCNC(=O)CNC(C)=O + water (O) → CC(=O)NCC(=O)O + ethylamine (CCN) | hydrolysis of the C(=O)-N bond | 8.5 | 6.5 | -4.8 |
| CCNC(=O)CNC(C)=O + chlorine (ClCl) → CCNC(=O)C(Cl)NC(C)=O + hydrogen chloride (Cl) | chlorination of a saturated carbon | -28.8 | -28.7 | 21.0 |
| CCNC(=O)CNC(C)=O + water (O) → acetic acid (CC(=O)O) + CCNC(=O)CN | hydrolysis of the C(=O)-N bond | 5.8 | 4.0 | -3.0 |
| CCNC(=O)CNC(C)=O + chlorine (ClCl) → CCNC(=O)CNC(=O)CCl + hydrogen chloride (Cl) | chlorination of a saturated carbon | -25.7 | -24.6 | 18.0 |
| CCNC(=O)CNC(C)=O + methane (C) → ethane (CC) + CNC(=O)CNC(C)=O | exchange of groups with methane | 4.7 | 3.2 | -2.3 |
| Nc1c[nH]c2cc(Cl)ccc12 + nitric acid (O[N+](=O)[O-]) → Nc1c[nH]c2cc(Cl)c([N+](=O)[O-])cc12 + water (O) | nitration of the aromatic ring with nitric acid | -24.8 | -23.3 | 17.1 |
| Nc1c[nH]c2cc(Cl)ccc12 + chlorine (ClCl) → Nc1c(Cl)[nH]c2cc(Cl)ccc12 + hydrogen chloride (Cl) | chlorination of the aromatic ring | -28.6 | -28.7 | 21.0 |
| Nc1c[nH]c2cc(Cl)ccc12 + nitric acid (O[N+](=O)[O-]) → Nc1c[nH]c2c([N+](=O)[O-])c(Cl)ccc12 + water (O) | nitration of the aromatic ring with nitric acid | -26.1 | -24.2 | 17.7 |
| Nc1c[nH]c2cc(Cl)ccc12 + chlorine (ClCl) → Nc1c[nH]c2cc(Cl)cc(Cl)c12 + hydrogen chloride (Cl) | chlorination of the aromatic ring | -29.2 | -28.5 | 20.9 |
| methylsulfonylcyclohexane (CS(=O)(=O)C1CCCCC1) + chlorine (ClCl) → CS(=O)(=O)C1CCC(Cl)CC1 + hydrogen chloride (Cl) | chlorination of a saturated carbon | -31.8 | -31.0 | 22.7 |
| methylsulfonylcyclohexane (CS(=O)(=O)C1CCCCC1) + chlorine (ClCl) → O=S(=O)(CCl)C1CCCCC1 + hydrogen chloride (Cl) | chlorination of a saturated carbon | -23.6 | -22.9 | 16.8 |
| CC(C)CC(=O)OC(C)C + chlorine (ClCl) → CC(C)CC(=O)OC(C)(C)Cl + hydrogen chloride (Cl) | chlorination of a saturated carbon | -28.8 | -27.6 | 20.2 |
| CC(C)CC(=O)OC(C)C + methane (C) → CC(C)OC=O + CCC(C)C | exchange of groups with methane | 10.4 | 8.2 | -6.0 |
| CC(C)CC(=O)OC(C)C + water (O) → CC(C)CC(=O)O + 2-propanol (CC(C)O) | hydrolysis of the C(=O)-O bond | 4.5 | 2.8 | -2.1 |
| CC(C)CC(=O)OC(C)C + methane (C) → CC(=O)OC(C)C + isobutane (CC(C)C) | exchange of groups with methane | 2.7 | 0.6 | -0.4 |
| CC(C)CC(=O)OC(C)C + chlorine (ClCl) → CC(C)OC(=O)CC(C)(C)Cl + hydrogen chloride (Cl) | chlorination of a saturated carbon | -32.3 | -31.1 | 22.8 |